## Conformers (computed, gas phase, atoms numbered as in the SMILES, hydrogens last, from a machine-learned potential, ±0.1 kcal/mol)

### CC(=O)N[C@@]1(N)C[C@H]1C(=O)[C@@H]1CNCC[C@@H]1S

conformer: shape, energy above the lowest (kcal/mol)
1: C1-C2-N4-C5 168°; C2-N4-C5-N6 72°; N4-C5-N6-H22 -58°; C7-C8-C9-O10 18°; C8-C9-C11-C12 -126°; C9 on C11 axial; S17 on C16 equatorial, 0.00
2: C1-C2-N4-C5 173°; C2-N4-C5-N6 73°; N4-C5-N6-H22 -59°; C7-C8-C9-O10 17°; C8-C9-C11-C12 -137°; C9 on C11 axial; S17 on C16 equatorial; hydrogen bond N13-H···O10 2.29 Å, 0.90
3: C1-C2-N4-C5 -171°; C2-N4-C5-N6 -63°; N4-C5-N6-H22 61°; C7-C8-C9-O10 55°; C8-C9-C11-C12 -173°; C9 on C11 equatorial; S17 on C16 axial; hydrogen bond N4-H···O10 1.98 Å; hydrogen bond N6-H···O3 2.28 Å, 4.18
4: C1-C2-N4-C5 -177°; C2-N4-C5-N6 -72°; N4-C5-N6-H22 66°; C7-C8-C9-O10 17°; C8-C9-C11-C12 8°; C9 on C11 equatorial; S17 on C16 axial, 4.88
5: C1-C2-N4-C5 168°; C2-N4-C5-N6 75°; N4-C5-N6-H22 -59°; C7-C8-C9-O10 17°; C8-C9-C11-C12 -134°, 6.77

### CC(=O)N[C@@]1(N)C[C@H]1C(=O)[C@@H]1CNCC[C@H]1S

1: C1-C2-N4-C5 167°; C2-N4-C5-N6 69°; N4-C5-N6-H22 62°; C7-C8-C9-O10 25°; C8-C9-C11-C12 -78°; C9 on C11 equatorial; S17 on C16 equatorial, 0.00
2: C1-C2-N4-C5 168°; C2-N4-C5-N6 70°; N4-C5-N6-H22 61°; C7-C8-C9-O10 25°; C8-C9-C11-C12 -75°, 7.84
3: C1-C2-N4-C5 167°; C2-N4-C5-N6 71°; N4-C5-N6-H22 -57°; C7-C8-C9-O10 27°; C8-C9-C11-C12 66°, 9.08
4: C1-C2-N4-C5 -13°; C2-N4-C5-N6 65°; N4-C5-N6-H22 -179°; C7-C8-C9-O10 26°; C8-C9-C11-C12 -75°; C9 on C11 equatorial; S17 on C16 equatorial, 9.14
5: C1-C2-N4-C5 -171°; C2-N4-C5-N6 -63°; N4-C5-N6-H22 61°; C7-C8-C9-O10 41°; C8-C9-C11-C12 -84°; hydrogen bond N4-H···O10 2.00 Å; hydrogen bond N6-H···O3 2.28 Å, 9.64

### C1CN[C@@H]2C[C@@H]2C1

1: differs in other angles, 0.00
2: differs in other angles, 1.22
3: differs in other angles, 2.51
4: differs in other angles, 3.12

### NCC[C@@H](O)c1ccco1

1: H11-N1-C2-C3 170°; N1-C2-C3-C4 -63°; C2-C3-C4-O5 67°; C3-C4-O5-H18 -42°; C3-C4-C6-C7 -112°; hydrogen bond O5-H···N1 1.94 Å, 0.00
2: H11-N1-C2-C3 179°; N1-C2-C3-C4 43°; C2-C3-C4-O5 42°; C3-C4-O5-H18 -70°; C3-C4-C6-C7 -121°; hydrogen bond O5-H···N1 2.24 Å, 2.60
3: H11-N1-C2-C3 -68°; N1-C2-C3-C4 -61°; C2-C3-C4-O5 175°; C3-C4-O5-H18 70°; C3-C4-C6-C7 117°, 2.96
4: H11-N1-C2-C3 -79°; N1-C2-C3-C4 53°; C2-C3-C4-O5 50°; C3-C4-O5-H18 72°; C3-C4-C6-C7 117°, 3.17
5: H11-N1-C2-C3 80°; N1-C2-C3-C4 -59°; C2-C3-C4-O5 -176°; C3-C4-O5-H18 -179°; C3-C4-C6-C7 -89°, 3.36